Computed isomers of CHN5O2 (gas phase, 298.15 K, ±0.4 kcal/mol):

isomer: ΔH relative to the lowest isomer listed (kcal/mol)
- O=[N+]([O-])c1nnn[nH]1: 1.6
- O=[N+]([O-])c1nn[nH]n1: 0.0